Relaxed molecules: calculated positions (Å); atoms in no particular order

20
C6H11NOSi
H 1.736 3.459 2.273
H -2.692 -0.489 1.544
H 1.910 -0.390 0.555
O -1.885 -0.353 -0.361
H 1.865 -1.424 -1.706
C 0.091 0.615 -1.153
H 1.553 -0.751 2.232
Si 0.839 -0.603 -2.378
H -2.182 -2.024 0.832
H 1.469 0.146 -3.482
C 1.247 -0.135 1.388
H 0.870 1.273 -0.770
C -2.640 -1.060 0.621
C 1.602 2.437 2.017
H -3.626 -1.187 0.189
N -0.148 -0.448 1.096
C 1.448 1.274 1.741
H -0.212 -1.486 -2.914
C -0.607 -0.083 -0.031
H -0.635 1.225 -1.689

SMILES: C#CC/N=C(\C[SiH3])OC

29
C12H15NO
H 2.034 -2.117 -0.051
C 3.689 -0.193 -0.018
H 2.691 -1.044 2.458
H -4.803 -0.717 -1.114
C 0.966 -1.455 1.678
C -1.762 0.097 -1.983
C -2.945 0.087 -1.244
C -1.786 1.226 0.544
C 0.627 1.831 0.382
H 0.608 -1.143 -0.402
C 2.368 -0.031 0.173
C -2.944 0.664 0.028
C 1.870 1.324 0.461
C -0.588 1.211 -0.175
H -1.807 1.672 1.530
H -3.986 -1.115 -2.505
H 0.302 0.657 -2.044
N -4.125 -0.417 -1.793
H 4.365 0.652 -0.016
H 0.383 -0.588 2.003
H 4.111 -1.171 -0.199
H 2.635 2.003 0.821
C 1.470 -1.237 0.256
H -3.858 0.681 0.608
H -1.752 -0.322 -2.981
C -0.605 0.651 -1.454
H 0.499 2.844 0.747
H 0.319 -2.329 1.708
O 2.021 -1.720 2.587

SMILES: C=C(/C=C\c1ccc(N)cc1)CCO

16
C3H9NOS2
C -1.661 1.039 -0.383
S 0.531 -0.368 -2.060
H -1.039 1.825 -0.809
S -1.356 -0.497 -1.314
H 0.383 0.287 1.109
H 2.423 -1.599 -1.515
H -1.945 0.026 1.487
H 2.206 -1.370 0.992
N 1.782 -0.722 0.340
H 2.421 0.054 0.217
H -2.705 1.266 -0.604
H 0.988 -2.305 -0.750
C 1.524 -1.376 -0.931
C -1.463 0.940 1.120
H -1.968 1.788 1.585
O -0.120 1.013 1.518

SMILES: NCSSCCO

13
C3H5NO4
N 1.770 -0.446 0.006
C -0.974 0.741 -0.605
H -1.831 2.306 -1.142
C 0.445 -1.073 0.333
O -1.618 1.878 -0.303
H -1.509 -0.548 0.976
O 1.880 0.764 0.111
C -0.608 -0.038 0.629
H 0.640 -1.723 1.180
O 2.654 -1.212 -0.331
O -0.751 0.384 -1.731
H 0.200 -1.675 -0.536
H -0.296 0.646 1.413

SMILES: O=C(O)CC[N+](=O)[O-]

19
C5H10O3S
H 0.819 0.039 -2.560
O -0.835 1.805 -1.398
H -0.841 2.424 -2.130
H -1.569 0.415 0.415
C 1.290 0.962 -2.227
H -2.114 -2.279 1.201
C 0.514 1.542 -1.053
C -0.566 0.137 0.702
S -0.415 -0.914 2.095
H -0.473 -2.823 0.715
H 1.002 2.469 -0.727
H 2.321 0.752 -1.942
C 0.527 0.601 0.105
O -1.284 -0.412 3.119
C -1.089 -2.442 1.524
H 1.305 1.669 -3.057
H 1.498 0.292 0.475
O 0.978 -1.121 2.367
H -1.067 -3.117 2.377

SMILES: C[C@@H](O)/C=C/S(C)(=O)=O

25
C13H9F3
C 0.864 -1.099 3.335
C -0.385 1.119 -2.442
C 1.616 -2.016 1.168
H -2.576 1.270 0.146
H 3.352 -2.088 -0.582
C 0.359 -0.260 -0.607
H -0.242 1.518 -3.436
H 2.699 -2.051 3.031
F -1.946 3.404 -2.979
H 2.568 -0.460 2.295
C -2.525 2.388 -2.329
C -1.705 0.980 -0.421
C 2.446 -1.823 -0.070
C -0.118 -0.879 4.001
C -0.769 0.110 0.126
C 1.322 -1.166 -0.028
H -0.970 -0.682 4.602
C -1.510 1.481 -1.702
C 0.546 0.253 -1.896
F -3.360 2.913 -1.429
H 1.064 -2.946 1.288
H 1.422 -0.032 -2.460
C 2.024 -1.385 2.491
H -0.899 -0.281 1.126
F -3.276 1.736 -3.229

SMILES: C#CC[C@@H]1C=C1c1ccc(C(F)(F)F)cc1

31
C15H14FN
C -1.378 -0.449 -2.415
C 2.425 0.418 -0.706
C 0.139 -0.247 -2.613
H -2.578 1.078 1.171
C -1.326 0.389 -1.110
C -2.068 -0.517 2.500
H 0.713 -1.102 -2.257
H -0.151 -2.032 -0.492
H 0.054 2.302 0.767
H 1.890 2.513 2.405
C -0.690 -1.595 0.338
C -0.695 -2.268 1.553
F -1.395 -2.359 3.793
C 3.398 0.602 0.272
N 3.221 1.335 1.371
H 4.368 0.134 0.166
H -2.602 -0.119 3.350
H 2.646 -0.192 -1.570
C 1.186 1.030 -0.558
C 0.997 1.803 0.588
H -0.173 -3.204 1.684
C -1.385 -1.712 2.614
C -1.361 -0.380 0.177
H -1.964 0.046 -3.186
H -1.729 -1.474 -2.306
C 0.095 0.890 -1.572
C 2.026 1.921 1.509
H -2.066 1.186 -1.058
H 0.485 0.011 -3.612
H -0.036 1.850 -2.078
C -2.048 0.140 1.274

SMILES: Fc1ccc([C@@H]2CC[C@@H]2c2ccncc2)cc1

31
C12H15NO3
H -3.150 0.161 -4.383
C 1.628 1.025 2.318
N 0.667 -1.155 0.350
H -0.967 -1.140 1.626
H -3.137 -0.749 -2.184
C 0.631 -0.080 -1.826
H -1.626 0.178 -5.268
O 1.176 -2.941 2.225
H -0.246 1.235 1.344
H 0.515 0.800 -3.768
C -1.407 0.089 -3.130
H 1.116 -2.864 1.256
H -2.170 1.624 -4.429
H 1.610 -0.782 0.338
C -0.038 0.309 -2.978
H 1.132 3.024 2.915
C 1.838 2.236 3.178
H 2.859 2.591 3.087
C 0.089 -0.867 1.658
C -0.050 -0.720 -0.790
C -2.077 -0.552 -2.091
O 2.556 0.420 1.817
C -2.129 0.536 -4.371
C 0.195 0.584 2.104
C -1.414 -0.959 -0.938
O 0.700 -1.529 3.881
C 0.699 -1.794 2.711
H -0.365 0.737 3.026
H 1.692 0.109 -1.727
H -1.967 -1.483 -0.169
H 1.639 1.954 4.214

SMILES: CC(=O)C[C@@H](Nc1ccc(C)cc1)C(=O)O